# Electron affinities of radicals, computed (gas phase, 298.15 K, ±1.8 kJ/mol)

radical       anion          electron affinity (kJ/mol)
C=CCC[CH]C=O  C=CCC[CH-]C=O  177.9